# Effects of one substituent (computed, isolated molecules, 298.15 K, machine-learned potential, ±0.5 kcal/mol)

## Bond dissociation enthalpy

substituent,molecule,product,bond dissociation enthalpy (kcal/mol)
tert-butyl,CC(C)(C)CC(C#N)CC=O,CC(C)(C)C[C](C#N)CC=O + [H],90.0
methoxycarbonyl,COC(=O)CC(C#N)CC=O,COC(=O)C[C](C#N)CC=O + [H],90.3
4-methylphenyl,Cc1ccc(CC(C#N)CC=O)cc1,Cc1ccc(C[C](C#N)CC=O)cc1 + [H],90.8
phenyl,N#CC(CC=O)Cc1ccccc1,N#C[C](CC=O)Cc1ccccc1 + [H],90.8
H,CC(C#N)CC=O,C[C](C#N)CC=O + [H],90.9
chloro,N#CC(CCl)CC=O,N#C[C](CCl)CC=O + [H],91.3
acetamido,CC(=O)NCC(C#N)CC=O,CC(=O)NC[C](C#N)CC=O + [H],92.2

substituent,molecule,product,bond dissociation enthalpy (kcal/mol)
nitro,O=[N+]([O-])CC(Cl)CF,O=[N+]([O-])C[C](Cl)CF + [H],96.2
benzyl,FCC(Cl)CCc1ccccc1,FC[C](Cl)CCc1ccccc1 + [H],96.9
H,CC(Cl)CF,C[C](Cl)CF + [H],96.9
acetyl,CC(=O)CC(Cl)CF,CC(=O)C[C](Cl)CF + [H],97.1
methyl,CCC(Cl)CF,CC[C](Cl)CF + [H],97.1
fluoromethyl,FCCC(Cl)CF,FCC[C](Cl)CF + [H],97.4
hydroxy,OCC(Cl)CF,OC[C](Cl)CF + [H],98.9

## Deprotonation enthalpy

substituent,molecule,product,deprotonation enthalpy (kcal/mol)
nitro,CC(CN)CC[N+](=O)[O-],CC(CN)C[CH-][N+](=O)[O-],350.2
formyl,CC(CN)CCC=O,CC(CN)C[CH-]C=O,355.7
acetyl,CC(=O)CCC(C)CN,CC(=O)[CH-]CC(C)CN,358.0
methoxycarbonyl,COC(=O)CCC(C)CN,COC(=O)[CH-]CC(C)CN,364.0
methylsulfonyl,CC(CN)CCS(C)(=O)=O,CC(CN)C[CH-]S(C)(=O)=O,365.7
carboxy,CC(CN)CCC(=O)O,CC(CN)C[CH-]C(=O)O,366.1
carbamoyl,CC(CN)CCC(N)=O,CC(CN)C[CH-]C(N)=O,371.9
cyano,CC(CN)CCC#N,CC(CN)C[CH-]C#N,372.2